Relaxed molecules: calculated positions (Å); atoms in no particular order

15
C7H8
H -1.538 0.157 -0.967
C -0.852 1.048 -2.726
H -1.841 1.263 -3.101
H 0.555 0.455 4.526
H 1.485 0.445 -1.632
C 0.649 0.136 -1.014
C 0.372 0.041 3.567
C 0.923 -0.472 0.147
H -0.008 -2.072 1.206
C -0.670 0.437 -1.549
H -1.098 -0.754 0.835
C -0.081 -0.983 1.144
H -0.010 1.344 -3.336
C 0.154 -0.426 2.478
H 1.960 -0.620 0.421

Bonds of each atom but hydrogen, with their lengths:
C2: H3 1.079, C10 1.339, H13 1.081
C6: H5 1.085, C8 1.339, C10 1.455
C7: H4 1.060, C14 1.205
C8: C6 1.339, C12 1.504, H15 1.083
C10: H1 1.082, C2 1.339, C6 1.455
C12: C8 1.504, H9 1.093, H11 1.087, C14 1.465
C14: C7 1.205, C12 1.465

Double bonds: C2=C10, C6=C8
Triple bond: C7#C14

C8=C6 Z: C12 and C10 on the same side

SMILES: C#CC/C=C\C=C

Atoms in the order of the SMILES: C7, C14, C12, C8, C6, C10, C2

18
C6H9BrF2
C 0.510 2.445 0.378
F -0.584 3.213 0.166
C 0.129 0.991 0.552
C -0.977 -1.043 -0.494
H 1.046 0.410 0.621
H -1.731 0.986 -0.501
H -1.667 -1.318 -1.293
H 1.060 2.849 1.225
H 1.794 -3.070 0.118
C 0.858 -2.559 0.284
H -0.304 0.742 -1.500
H -1.449 -1.319 0.450
C -0.773 0.472 -0.550
H 0.820 -1.673 -1.607
H 0.376 -2.696 1.244
C 0.307 -1.794 -0.658
Br -0.707 0.811 2.302
F 1.291 2.551 -0.733

Bonds of each atom but hydrogen, with their lengths:
C1: F2 1.353, C3 1.513, H8 1.088, F18 1.362
F2: C1 1.353
C3: C1 1.513, H5 1.088, C13 1.516, Br17 1.948
C4: H7 1.091, H12 1.091, C13 1.530, C16 1.497
C10: H9 1.079, H15 1.083, C16 1.333
C13: C3 1.516, C4 1.530, H6 1.088, H11 1.093
C16: C4 1.497, C10 1.333, H14 1.086
Br17: C3 1.948
F18: C1 1.362

Double bond: C10=C16

C3 [C@H]: H5, Br17, C1 anticlockwise seen from C13

SMILES: C=CCC[C@H](Br)C(F)F

Atoms in the order of the SMILES: C10, C16, C4, C13, C3, Br17, C1, F2, F18